**Conformers (computed, isolated molecules, atoms numbered as in the SMILES, hydrogens last, ±0.1 kcal/mol)**

CO[C@@](C=O)(CO)[C@@H]1CC[C@H](N)CN1:

conformer  shape                                                                                                                                                                                             relative energy (kcal/mol)
1          C1-O2-C3-C4 -75°; O2-C3-C4-O5 4°; O2-C3-C6-O7 52°; C3-C6-O7-H21 42°; O2-C3-C8-C9 63°; C3 on C8 equatorial; N12 on C11 axial; hydrogen bond O7-H···N14 1.89 Å                                      0.00
2          C1-O2-C3-C4 -67°; O2-C3-C4-O5 122°; O2-C3-C6-O7 174°; C3-C6-O7-H21 73°; O2-C3-C8-C9 -75°; C3 on C8 equatorial; N12 on C11 axial; hydrogen bond O7-H···O5 2.25 Å; hydrogen bond N14-H···O7 2.22 Å  1.52
3          C1-O2-C3-C4 63°; O2-C3-C4-O5 -147°; O2-C3-C6-O7 -56°; C3-C6-O7-H21 56°; O2-C3-C8-C9 -48°; C3 on C8 equatorial; N12 on C11 axial; hydrogen bond N14-H···O5 2.18 Å                                  2.01
4          C1-O2-C3-C4 -69°; O2-C3-C4-O5 150°; O2-C3-C6-O7 174°; C3-C6-O7-H21 62°; O2-C3-C8-C9 65°; C3 on C8 equatorial; N12 on C11 axial; hydrogen bond O7-H···O5 2.09 Å                                    2.47
5          C1-O2-C3-C4 -70°; O2-C3-C4-O5 149°; O2-C3-C6-O7 61°; C3-C6-O7-H21 177°; O2-C3-C8-C9 -178°; C3 on C8 equatorial; N12 on C11 axial                                                                  5.18

CO[C@@](C=O)(CO)[C@H]1CC[C@H](N)CN1:

conformer  shape                                                                                                                                                                                                      relative energy (kcal/mol)
1          C1-O2-C3-C4 -69°; O2-C3-C4-O5 156°; O2-C3-C6-O7 -80°; C3-C6-O7-H21 -70°; O2-C3-C8-C9 -66°; C3 on C8 equatorial; N12 on C11 equatorial; hydrogen bond O7-H···O5 2.21 Å                                      0.00
2          C1-O2-C3-C4 -170°; O2-C3-C4-O5 -133°; O2-C3-C6-O7 -164°; C3-C6-O7-H21 -51°; O2-C3-C8-C9 48°; C3 on C8 equatorial; N12 on C11 equatorial; hydrogen bond O7-H···N14 1.95 Å; hydrogen bond N14-H···O5 2.16 Å  0.19
3          C1-O2-C3-C4 63°; O2-C3-C4-O5 -158°; O2-C3-C6-O7 -56°; C3-C6-O7-H21 54°; O2-C3-C8-C9 -43°; C3 on C8 equatorial; N12 on C11 equatorial; hydrogen bond N14-H···O5 2.21 Å                                      1.46
4          C1-O2-C3-C4 -69°; O2-C3-C4-O5 132°; O2-C3-C6-O7 -76°; C3-C6-O7-H21 -62°; O2-C3-C8-C9 36°; C3 on C8 equatorial; N12 on C11 equatorial; hydrogen bond O7-H···O5 2.05 Å                                       2.07
5          C1-O2-C3-C4 -48°; O2-C3-C4-O5 -24°; O2-C3-C6-O7 -179°; C3-C6-O7-H21 -52°; O2-C3-C8-C9 58°; C3 on C8 equatorial; N12 on C11 equatorial; hydrogen bond O7-H···N14 1.93 Å                                     2.61

COCCC[C@@H](Br)CN:

conformer  shape                                                                                                                      relative energy (kcal/mol)
1          C1-O2-C3-C4 -179°; O2-C3-C4-C5 62°; C3-C4-C5-C6 -179°; C4-C5-C6-Br7 -67°; C5-C6-C8-N9 59°                                  0.00
2          C1-O2-C3-C4 -179°; O2-C3-C4-C5 63°; C3-C4-C5-C6 -175°; C4-C5-C6-Br7 172°; C5-C6-C8-N9 174°                                 0.12
3          C1-O2-C3-C4 179°; O2-C3-C4-C5 -63°; C3-C4-C5-C6 -175°; C4-C5-C6-Br7 171°; C5-C6-C8-N9 179°                                 0.15
4          C1-O2-C3-C4 -178°; O2-C3-C4-C5 -51°; C3-C4-C5-C6 -72°; C4-C5-C6-Br7 -61°; C5-C6-C8-N9 53°; hydrogen bond N9-H···O2 2.18 Å  0.19
5          C1-O2-C3-C4 -180°; O2-C3-C4-C5 -177°; C3-C4-C5-C6 -179°; C4-C5-C6-Br7 68°; C5-C6-C8-N9 -56°                                0.38